Computed bonds broken and formed (isolated molecules, 298.15 K, bond dissociation enthalpies in kJ/mol, ±2 kJ/mol)

O=C(NCCO)OCC(F)(F)F + OO → OC(F)(F)F + O=C(NCCO)OCO
Broken: C-C in O=C(NCCO)OCC(F)(F)F 405.0, O-O in OO 209.5
Formed: C-O in OC(F)(F)F 479.6, C-O in O=C(NCCO)OCO 424.1
ΔH = 614.5 - 903.7 = -289.2 kJ/mol

O=C(NCCO)OCC1CC1 + N → NCOC(=O)NCCO + C1CC1
Broken: C-C in O=C(NCCO)OCC1CC1 414.4, N-H in N 448.6
Formed: C-N in NCOC(=O)NCCO 380.3, C-H in C1CC1 454.7
ΔH = 863.0 - 835.0 = 28.0 kJ/mol

O=C(NCCO)OCCc1ccccc1 + [H][H] → O=CNCCO + OCCc1ccccc1
Broken: C-O in O=C(NCCO)OCCc1ccccc1 425.2, H-H in [H][H] 435.4
Formed: C-H in O=CNCCO 397.3, O-H in OCCc1ccccc1 443.0
ΔH = 860.6 - 840.3 = 20.3 kJ/mol

O=C(NCCO)OCF + OO → OCO + O=C(NCO)OCF
Broken: C-C in O=C(NCCO)OCF 344.1, O-O in OO 209.5
Formed: C-O in OCO 412.8, C-O in O=C(NCO)OCF 390.4
ΔH = 553.6 - 803.2 = -249.6 kJ/mol

O=C(NCCc1ccccc1)OCCl + C → CCOC(=O)NCCc1ccccc1 + Cl
Broken: C-Cl in O=C(NCCc1ccccc1)OCCl 346.8, C-H in C 438.0
Formed: C-C in CCOC(=O)NCCc1ccccc1 376.4, Cl-H in Cl 431.1
ΔH = 784.8 - 807.5 = -22.7 kJ/mol